**Isomers (computed, isolated molecules, 298.15 K)**

C11H17BN4O3 (±0.013 eV):

isomer: relative enthalpy (eV)
O=C(Nc1cccnn1)N[C@@H]1CCC[C@H](B(O)O)C1: 0.264
O=C(Nc1cccnn1)N[C@@H]1CCC[C@@H](B(O)O)C1: 0.000

C4H9BO4S (±0.009 eV):

C/C(=C\B(O)O)S(C)(=O)=O: 0.092
C/C(=C/B(O)O)S(C)(=O)=O: 0.000

C7H14F3NO (±0.02 eV):

CC(C)C[C@@H](CN)OC(F)(F)F: 0.310
CC(C)(C)C[C@@H](N)OC(F)(F)F: 0.012
CC(C)(C)[C@@](N)(O)CC(F)(F)F: 0.000